Computed forces (±0.009 eV/Å), one bond to hydrogen stretched or pressed. Atoms in the order of the SMILES, hydrogens last

molecule                            bond     relaxed length (Å)  length (Å)  force on H, away from its neighbour (eV/Å)  energy above the relaxed shape (eV)
CC(=O)O[C@H]1CC[C@@H]1CCO           C5–H15   1.09                0.96        6.52                                        0.37
Cl[C@H](COc1ccccc1)c1ccncc1         C8–H22   1.08                1.41        -4.80                                       1.05
C=C[C@H](Br)C[C@@H](C=C)[S@@](C)=O  C10–H24  1.08                1.30        -3.99                                       0.53
C=C/C=C(\C(=O)C1CC1)[Si](C)(C)C     C12–H26  1.10                1.42        -4.47                                       0.99